Bond dissociation enthalpies (computed, isolated molecules, 298.15 K, ±0.5 kcal/mol)

CCC1CCN(C(=O)OC)C(=O)C1

bond	radicals formed	bond dissociation enthalpy (kcal/mol)
C-C	[CH3] + [CH2]C1CCN(C(=O)OC)C(=O)C1	89.8
C-C	[CH2]C + COC(=O)N1CC[CH]CC1=O	86.8
C-N	CCC1CC[N]C(=O)C1 + CO[C]=O	97.3
C-O	CCC1CCN([C]=O)C(=O)C1 + C[O]	95.8
C-O	CCC1CCN(C([O])=O)C(=O)C1 + [CH3]	82.1
C-H	[CH2]CC1CCN(C(=O)OC)C(=O)C1 + [H]	101.1
C-H	C[CH]C1CCN(C(=O)OC)C(=O)C1 + [H]	99.0
C-H	CC[C]1CCN(C(=O)OC)C(=O)C1 + [H]	96.3
C-H	CCC1[CH]CN(C(=O)OC)C(=O)C1 + [H]	99.4
C-H	CCC1C[CH]N(C(=O)OC)C(=O)C1 + [H]	94.7
C-H	[CH2]OC(=O)N1CCC(CC)CC1=O + [H]	99.6
C-H	CCC1[CH]C(=O)N(C(=O)OC)CC1 + [H]	92.7

CCC1CCN(C(C)C)C(=O)C1

bond	radicals formed	bond dissociation enthalpy (kcal/mol)
C-C	[CH3] + [CH2]C1CCN(C(C)C)C(=O)C1	90.0
C-C	[CH2]C + CC(C)N1CC[CH]CC1=O	87.3
C-N	CCC1CC[N]C(=O)C1 + C[CH]C	91.5
C-C	C[CH]N1CCC(CC)CC1=O + [CH3]	83.6
C-H	[CH2]CC1CCN(C(C)C)C(=O)C1 + [H]	101.0
C-H	C[CH]C1CCN(C(C)C)C(=O)C1 + [H]	99.0
C-H	CC[C]1CCN(C(C)C)C(=O)C1 + [H]	96.8
C-H	CCC1[CH]CN(C(C)C)C(=O)C1 + [H]	99.7
C-H	CCC1C[CH]N(C(C)C)C(=O)C1 + [H]	90.6
C-H	CCC1CCN([C](C)C)C(=O)C1 + [H]	96.2
C-H	[CH2]C(C)N1CCC(CC)CC1=O + [H]	101.5
C-H	CCC1[CH]C(=O)N(C(C)C)CC1 + [H]	93.9

CCC1CCN(C)C(=O)C1

bond	radicals formed	bond dissociation enthalpy (kcal/mol)
C-C	[CH3] + [CH2]C1CCN(C)C(=O)C1	89.8
C-C	[CH2]C + CN1CC[CH]CC1=O	88.1
C-N	CCC1CC[N]C(=O)C1 + [CH3]	91.9
C-H	[CH2]CC1CCN(C)C(=O)C1 + [H]	101.3
C-H	C[CH]C1CCN(C)C(=O)C1 + [H]	98.9
C-H	CC[C]1CCN(C)C(=O)C1 + [H]	97.5
C-H	CCC1[CH]CN(C)C(=O)C1 + [H]	99.7
C-H	CCC1C[CH]N(C)C(=O)C1 + [H]	90.8
C-H	[CH2]N1CCC(CC)CC1=O + [H]	93.5
C-H	CCC1[CH]C(=O)N(C)CC1 + [H]	94.2

CCC1CCN(C2CC2)C(=O)C1

bond	radicals formed	bond dissociation enthalpy (kcal/mol)
C-C	[CH3] + [CH2]C1CCN(C2CC2)C(=O)C1	89.9
C-C	[CH2]C + O=C1C[CH]CCN1C1CC1	88.1
C-N	CCC1CC[N]C(=O)C1 + [CH]1CC1	100.8
C-H	[CH2]CC1CCN(C2CC2)C(=O)C1 + [H]	101.0
C-H	C[CH]C1CCN(C2CC2)C(=O)C1 + [H]	99.2
C-H	CC[C]1CCN(C2CC2)C(=O)C1 + [H]	97.6
C-H	CCC1[CH]CN(C2CC2)C(=O)C1 + [H]	99.7
C-H	CCC1C[CH]N(C2CC2)C(=O)C1 + [H]	91.4
C-H	CCC1CCN([C]2CC2)C(=O)C1 + [H]	101.9
C-H	CCC1CCN(C2[CH]C2)C(=O)C1 + [H]	109.3
C-H	CCC1[CH]C(=O)N(C2CC2)CC1 + [H]	93.9

CCC1CCN(C=O)C(=O)C1

bond	radicals formed	bond dissociation enthalpy (kcal/mol)
C-C	[CH3] + [CH2]C1CCN(C=O)C(=O)C1	89.9
C-C	[CH2]C + O=CN1CC[CH]CC1=O	87.2
C-N	CCC1CC[N]C(=O)C1 + [CH]=O	99.5
C-H	[CH2]CC1CCN(C=O)C(=O)C1 + [H]	101.2
C-H	C[CH]C1CCN(C=O)C(=O)C1 + [H]	99.0
C-H	CC[C]1CCN(C=O)C(=O)C1 + [H]	96.6
C-H	CCC1[CH]CN(C=O)C(=O)C1 + [H]	99.6
C-H	CCC1C[CH]N(C=O)C(=O)C1 + [H]	93.5
C-H	CCC1CCN([C]=O)C(=O)C1 + [H]	97.1
C-H	CCC1[CH]C(=O)N(C=O)CC1 + [H]	92.6

CCC1CCN(CC)C(=O)C1

bond	radicals formed	bond dissociation enthalpy (kcal/mol)
C-C	[CH3] + [CH2]C1CCN(CC)C(=O)C1	89.6
C-C	[CH2]C + CCN1CC[CH]CC1=O	88.1
C-N	CCC1CC[N]C(=O)C1 + [CH2]C	92.7
C-C	[CH2]N1CCC(CC)CC1=O + [CH3]	83.2
C-H	[CH2]CC1CCN(CC)C(=O)C1 + [H]	101.2
C-H	C[CH]C1CCN(CC)C(=O)C1 + [H]	99.0
C-H	CC[C]1CCN(CC)C(=O)C1 + [H]	97.4
C-H	CCC1[CH]CN(CC)C(=O)C1 + [H]	99.7
C-H	CCC1C[CH]N(CC)C(=O)C1 + [H]	90.3
C-H	C[CH]N1CCC(CC)CC1=O + [H]	94.2
C-H	[CH2]CN1CCC(CC)CC1=O + [H]	102.1
C-H	CCC1[CH]C(=O)N(CC)CC1 + [H]	94.1

CCC1CCN(Cc2ccccc2)C(=O)C1

bond	radicals formed	bond dissociation enthalpy (kcal/mol)
C-C	[CH3] + [CH2]C1CCN(Cc2ccccc2)C(=O)C1	89.9
C-C	[CH2]C + O=C1C[CH]CCN1Cc1ccccc1	88.2
C-N	CCC1CC[N]C(=O)C1 + [CH2]c1ccccc1	81.8
C-C	[CH2]N1CCC(CC)CC1=O + [c]1ccccc1	96.8
C-H	[CH2]CC1CCN(Cc2ccccc2)C(=O)C1 + [H]	101.0
C-H	C[CH]C1CCN(Cc2ccccc2)C(=O)C1 + [H]	98.9
C-H	CC[C]1CCN(Cc2ccccc2)C(=O)C1 + [H]	97.6
C-H	CCC1[CH]CN(Cc2ccccc2)C(=O)C1 + [H]	99.6
C-H	CCC1C[CH]N(Cc2ccccc2)C(=O)C1 + [H]	91.2
C-H	CCC1CCN([CH]c2ccccc2)C(=O)C1 + [H]	89.0
C-H	CCC1CCN(Cc2[c]cccc2)C(=O)C1 + [H]	112.4
C-H	CCC1CCN(Cc2c[c]ccc2)C(=O)C1 + [H]	112.4
C-H	CCC1CCN(Cc2cc[c]cc2)C(=O)C1 + [H]	112.7
C-H	CCC1[CH]C(=O)N(Cc2ccccc2)CC1 + [H]	94.0

CCC1CCN(Cl)C(=O)C1

bond	radicals formed	bond dissociation enthalpy (kcal/mol)
C-C	[CH3] + [CH2]C1CCN(Cl)C(=O)C1	89.8
C-C	[CH2]C + O=C1C[CH]CCN1Cl	88.3
Cl-N	CCC1CC[N]C(=O)C1 + [Cl]	63.1
C-H	[CH2]CC1CCN(Cl)C(=O)C1 + [H]	101.4
C-H	C[CH]C1CCN(Cl)C(=O)C1 + [H]	98.9
C-H	CC[C]1CCN(Cl)C(=O)C1 + [H]	97.7
C-H	CCC1[CH]CN(Cl)C(=O)C1 + [H]	100.5
C-H	CCC1C[CH]N(Cl)C(=O)C1 + [H]	93.1
C-H	CCC1[CH]C(=O)N(Cl)CC1 + [H]	94.8